## Vibrations, calculated (isolated molecules, harmonic)

### CC[C@@H]1C[C@@H](Cl)CCN1, C7H14ClN

Vibrational wavenumbers, cm⁻¹: 75, 118, 143, 194, 239, 275, 321, 350, 404, 465, 485, 513, 603, 715, 753, 815, 836, 879, 924, 938, 949, 1026, 1045, 1066, 1103, 1119, 1131, 1153, 1174, 1204, 1238, 1274, 1294, 1310, 1318, 1355, 1367, 1378, 1390, 1403, 1418, 1433, 1463, 1478, 1487, 1491, 1508, 1511, 1523, 2941, 2976, 3030, 3034, 3036, 3043, 3076, 3089, 3098, 3105, 3108, 3109, 3116, 3538
Zero-point energy: 130.0 kcal/mol
Entropy at 298.15 K (vibrations below 60 cm^-1 counted as 60): 394.9 J/(mol K)
Rotational constants (GHz): 2.262, 0.870, 0.757

### CO[C@@H]1NS[C@](F)([N+](=O)[O-])[C@H]1SC/C=N/OC(C)=O, C8H12FN3O5S2

Vibrational wavenumbers, cm⁻¹: 21, 24, 30, 40, 55, 62, 76, 87, 109, 126, 143, 151, 189, 195, 208, 239, 247, 274, 296, 331, 359, 364, 376, 392, 445, 465, 493, 521, 541, 574, 595, 649, 652, 730, 753, 786, 808, 841, 878, 906, 917, 964, 970, 978, 1009, 1026, 1038, 1068, 1083, 1092, 1104, 1176, 1189, 1205, 1224, 1236, 1240, 1250, 1264, 1288, 1343, 1351, 1373, 1404, 1406, 1439, 1468, 1482, 1488, 1490, 1499, 1521, 1630, 1687, 1844, 3029, 3056, 3066, 3068, 3088, 3106, 3129, 3145, 3152, 3162, 3182, 3460
Zero-point energy: 139.3 kcal/mol
Entropy at 298.15 K (vibrations below 60 cm^-1 counted as 60): 626.5 J/(mol K)
Rotational constants (GHz): 0.386, 0.262, 0.236

### FC(F)(F)COCBr, C3H4BrF3O

Vibrational wavenumbers, cm⁻¹: 33, 61, 136, 171, 277, 348, 413, 456, 538, 553, 619, 675, 850, 942, 973, 1019, 1152, 1206, 1220, 1298, 1319, 1324, 1350, 1441, 1492, 1511, 3071, 3116, 3147, 3210
Zero-point energy: 48.5 kcal/mol
Entropy at 298.15 K (vibrations below 60 cm^-1 counted as 60): 389.3 J/(mol K)
Rotational constants (GHz): 3.616, 0.534, 0.521

### C[C@@H](O)[C@@H](O)OC(F)(F)F, C4H7F3O3

Vibrational wavenumbers, cm⁻¹: 26, 69, 85, 177, 211, 238, 268, 334, 386, 398, 435, 504, 549, 559, 592, 639, 671, 735, 863, 886, 946, 1016, 1063, 1119, 1137, 1173, 1200, 1272, 1296, 1309, 1320, 1374, 1409, 1423, 1434, 1467, 1502, 1507, 3048, 3088, 3118, 3127, 3143, 3758, 3809
Zero-point energy: 78.2 kcal/mol
Entropy at 298.15 K (vibrations below 60 cm^-1 counted as 60): 415.8 J/(mol K)
Rotational constants (GHz): 2.154, 0.892, 0.783

### OCC[C@@H]1CC[C@@H]1CO, C7H14O2

Vibrational wavenumbers, cm⁻¹: 70, 121, 144, 168, 224, 235, 270, 294, 337, 397, 494, 521, 545, 652, 765, 813, 873, 893, 928, 952, 983, 995, 1023, 1044, 1081, 1112, 1119, 1154, 1179, 1193, 1221, 1240, 1257, 1262, 1267, 1283, 1299, 1324, 1340, 1350, 1398, 1416, 1453, 1467, 1485, 1487, 1507, 1527, 1528, 2975, 3014, 3029, 3033, 3056, 3058, 3060, 3062, 3079, 3082, 3108, 3124, 3731, 3866
Zero-point energy: 130.0 kcal/mol
Entropy at 298.15 K (vibrations below 60 cm^-1 counted as 60): 399.0 J/(mol K)
Rotational constants (GHz): 2.110, 1.367, 0.965